Computed geometry and vibrations (isolated molecules, Å, at the energy minimum):

NS(=O)(=O)/C=C\c1cnnnc1/C=N/c1cccc2ncccc12, C15H12N6O2S:

Frequencies (harmonic, cm-1): 21, 27, 34, 45, 51, 69, 97, 120, 151, 170, 186, 193, 202, 231, 243, 278, 316, 328, 378, 398, 420, 434, 462, 475, 480, 501, 506, 540, 546, 557, 586, 591, 597, 603, 664, 681, 692, 741, 751, 759, 784, 804, 821, 822, 846, 865, 902, 910, 915, 927, 961, 970, 979, 989, 993, 995, 1012, 1028, 1071, 1087, 1089, 1100, 1156, 1172, 1186, 1187, 1223, 1227, 1256, 1263, 1278, 1323, 1343, 1354, 1387, 1405, 1410, 1412, 1432, 1440, 1500, 1537, 1562, 1586, 1592, 1613, 1632, 1657, 1677, 1683, 3083, 3162, 3163, 3184, 3191, 3198, 3202, 3203, 3215, 3218, 3540, 3656
Zero-point energy: 685 kJ/mol
Entropy at 298.15 K (vibrations below 60 cm^-1 counted as 60): 614.7 J/(mol K)
Rotational constants (GHz): 0.342, 0.162, 0.116

36
C15H12N6O2S
O 3.1070 1.1531 0.3673
C -1.0477 -1.1503 -1.4469
C -4.0785 2.0517 0.8986
C 2.0094 -3.2721 -1.5967
H 5.3326 -1.1502 -0.1446
C 1.1035 -2.4019 -1.0091
H 0.5383 -2.3552 1.0858
C -1.1935 3.9154 1.8874
H -5.4354 0.5900 0.1544
C -2.0636 0.2978 0.0451
C -3.3894 -0.0216 -0.1375
S 3.3244 -0.1969 -0.0464
H 2.8954 -3.5963 -1.0679
C -1.6995 1.5178 0.6848
C -0.3557 1.8996 0.9004
H -3.6549 -0.9698 -0.5851
H -4.8354 2.7439 1.2373
C 1.2639 -1.9560 0.3869
H -1.0070 4.8696 2.3655
C -4.3996 0.8628 0.2976
C 2.2137 -1.1664 0.8921
H 5.2834 0.1473 0.9326
H 0.9085 3.4320 1.6839
C -0.1042 3.1016 1.5046
N -0.1071 -2.6009 -3.0559
C 0.0208 -2.0841 -1.8234
H 0.4513 1.2536 0.5867
C -2.7217 2.4040 1.1019
N -2.4554 3.5985 1.7035
N 1.8582 -3.7663 -2.8230
N 0.7934 -3.4284 -3.5362
N -1.0184 -0.5723 -0.3124
O 3.2399 -0.5860 -1.4164
H 2.2515 -0.9449 1.9494
H -1.8182 -0.9797 -2.2008
N 4.7902 -0.6393 0.5364

NS(=O)(=O)/C=C\c1csnc1F, C5H5FN2O2S2:

Frequencies (harmonic, cm-1): 36, 64, 119, 144, 171, 242, 266, 302, 326, 436, 442, 463, 491, 519, 554, 561, 582, 603, 679, 699, 757, 771, 844, 877, 882, 899, 914, 986, 1086, 1134, 1192, 1208, 1240, 1387, 1420, 1428, 1471, 1589, 1594, 1665, 3166, 3208, 3239, 3529, 3649
Zero-point energy: 286 kJ/mol
Entropy at 298.15 K (vibrations below 60 cm^-1 counted as 60): 437.7 J/(mol K)
Rotational constants (GHz): 1.504, 0.444, 0.377

17
C5H5FN2O2S2
C -1.2526 0.8310 -2.0228
O 2.3759 -1.2852 2.1747
N 0.2813 -1.9646 1.1069
C -1.5502 0.7395 0.2162
H 2.7394 0.3445 0.2103
S 1.1752 -0.7193 1.6635
F -0.5696 0.8784 -3.1567
C -0.5833 0.7634 -0.7649
H 0.8107 -2.6126 0.5421
N -2.5479 0.8349 -2.0573
O 0.3028 0.0608 2.4807
H 1.3709 1.2830 -1.4838
H -1.4011 0.7284 1.2844
C 0.8716 0.7827 -0.6624
H -0.6015 -1.6924 0.6984
C 1.6652 0.2447 0.2722
S -3.0868 0.7828 -0.5013

NS(=O)(=O)/C=C/c1nc(OCc2ccn[nH]2)n[nH]1, C8H10N6O3S:

Frequencies (harmonic, cm-1): 22, 32, 47, 54, 77, 92, 138, 158, 162, 216, 231, 260, 284, 338, 340, 374, 411, 421, 476, 512, 545, 573, 579, 592, 618, 651, 675, 712, 720, 762, 771, 801, 810, 846, 864, 893, 917, 937, 980, 986, 1005, 1042, 1058, 1073, 1084, 1094, 1133, 1178, 1201, 1209, 1249, 1277, 1290, 1318, 1332, 1374, 1386, 1399, 1417, 1455, 1478, 1498, 1503, 1573, 1586, 1589, 1612, 1691, 3078, 3154, 3185, 3212, 3254, 3272, 3546, 3630, 3664, 3665
Zero-point energy: 542 kJ/mol
Entropy at 298.15 K (vibrations below 60 cm^-1 counted as 60): 545.4 J/(mol K)
Rotational constants (GHz): 0.603, 0.190, 0.155

28
C8H10N6O3S
H -0.9103 -0.5213 -0.8691
H -3.8828 -2.7295 -2.4913
O 0.9391 -2.9755 0.1376
C 0.8020 2.3549 0.5738
C -2.8964 -2.4896 -2.1345
C 1.0693 1.5637 1.6136
C -0.7703 -2.5040 -1.5472
H 0.9487 -3.7114 -1.7265
N -2.6495 -1.2720 -1.6578
H 0.6292 1.9914 -0.4292
S 0.7849 4.0921 0.7713
C 0.6629 -2.7743 -1.2604
H 1.3001 -1.9746 -1.6353
N -0.7439 4.4775 0.3367
H 1.2466 2.0083 2.5849
O 1.6461 4.6399 -0.2238
N -1.3536 -1.3043 -1.3198
C -1.7528 -3.3079 -2.0874
O 0.9555 4.3712 2.1607
C 1.1318 0.1218 1.5010
H -0.7629 5.1341 -0.4291
N 0.8721 -0.6159 0.4237
C 1.0772 -1.8782 0.8731
N 1.4418 -1.9845 2.1427
H -1.6496 -4.3308 -2.4019
H 1.7209 -0.4401 3.4564
N 1.4634 -0.6852 2.5170
H -1.3194 4.7444 1.1210

NS(=O)(=O)/C=C\c1ncns1, C4H5N3O2S2:

Frequencies (harmonic, cm-1): 28, 98, 125, 164, 190, 238, 282, 318, 406, 444, 497, 510, 550, 575, 611, 641, 660, 721, 749, 796, 860, 893, 927, 930, 977, 1114, 1129, 1179, 1202, 1235, 1304, 1381, 1408, 1425, 1525, 1553, 1663, 3172, 3206, 3234, 3496, 3643
Zero-point energy: 276 kJ/mol
Entropy at 298.15 K (vibrations below 60 cm^-1 counted as 60): 417.6 J/(mol K)
Rotational constants (GHz): 2.271, 0.517, 0.468

16
C4H5N3O2S2
N 0.9075 0.2642 0.9936
C -1.6048 -0.1074 -0.7766
S -0.0295 2.3860 1.9483
N 0.2801 -1.9639 -0.8230
C 1.8353 0.9108 1.7491
H 0.9782 -1.6069 -0.1812
H -2.3457 1.0594 0.7661
H 0.5339 -2.7813 -1.3579
H -2.5891 -0.3055 -1.1770
O 0.6277 0.2423 -2.0193
H 2.8214 0.4906 1.8724
S -0.3227 -0.7925 -1.7798
N 1.5282 2.0464 2.3355
C -1.4517 0.6417 0.3200
C -0.2019 0.9722 0.9956
O -0.9669 -1.4560 -2.8659

NS(=O)(=O)CC(=O)N[C@@]12CCCC[C@]1(NC1CCCC1)CCCN2, C16H30N4O3S:

Frequencies (harmonic, cm-1): 20, 34, 42, 48, 63, 72, 85, 88, 131, 159, 160, 172, 186, 199, 242, 244, 254, 268, 290, 332, 339, 346, 350, 368, 380, 406, 446, 450, 458, 478, 485, 497, 501, 528, 551, 570, 592, 614, 628, 630, 670, 694, 743, 773, 785, 788, 810, 812, 830, 834, 836, 869, 876, 897, 899, 908, 910, 917, 940, 963, 968, 969, 984, 985, 996, 1018, 1031, 1047, 1065, 1071, 1082, 1094, 1111, 1129, 1130, 1133, 1148, 1162, 1177, 1189, 1200, 1205, 1210, 1213, 1219, 1234, 1241, 1247, 1251, 1273, 1285, 1295, 1306, 1314, 1320, 1327, 1334, 1346, 1347, 1351, 1371, 1375, 1382, 1385, 1388, 1397, 1403, 1418, 1420, 1451, 1479, 1485, 1490, 1492, 1495, 1499, 1501, 1502, 1504, 1518, 1521, 1526, 1530, 1548, 1611, 1700, 2982, 3002, 3009, 3028, 3030, 3033, 3038, 3043, 3047, 3050, 3053, 3068, 3074, 3079, 3080, 3081, 3085, 3090, 3097, 3098, 3101, 3106, 3115, 3122, 3150, 3467, 3522, 3530, 3550, 3608
Zero-point energy: 1251 kJ/mol
Entropy at 298.15 K (vibrations below 60 cm^-1 counted as 60): 662.4 J/(mol K)
Rotational constants (GHz): 0.311, 0.150, 0.122

54
C16H30N4O3S
H 0.9711 2.9911 -0.9878
H -1.5172 -3.9250 3.7312
C -1.7254 -3.7630 2.6750
H 1.9645 -1.1568 1.1989
H -1.9761 1.7610 0.4491
H 0.6456 2.2838 -4.7369
H 1.5952 1.5776 2.2127
N 1.2406 2.2534 -0.3491
H -1.5948 3.5521 2.0985
H -2.1023 -1.6650 3.2499
H -0.9241 -3.0928 0.0015
N 0.5897 1.5713 -5.4604
H 0.7764 -3.0992 0.4720
H -1.2568 -0.6460 -3.2575
C -0.4467 1.8486 2.7773
C -0.5414 -4.2473 1.8021
H -0.1814 2.2803 3.7431
H -2.6847 -2.1038 1.6442
S 0.3068 0.1058 -4.8091
C 0.6961 0.9668 2.2855
H -1.3463 1.2480 2.9500
O -0.2514 2.4601 -2.8046
H 3.6357 -0.1223 -0.3573
C 0.0713 1.4404 -0.1100
H -2.6410 -4.3045 2.4459
H -0.7268 -0.2018 -1.1514
H 3.1731 2.2523 -1.0891
H 0.9043 0.1724 3.0061
H -1.8559 0.7787 -4.1473
C 1.6636 -0.4427 0.4299
H 0.1995 -1.7577 2.4817
H -0.1014 1.7955 -6.1628
C 2.8307 0.4715 0.0764
H 0.1149 3.6085 1.6847
C -0.5662 -1.8540 1.7010
C -0.5285 1.2909 -2.5304
O -0.1975 -0.7258 -5.8516
H -1.2192 3.1234 -0.3473
H 0.3283 -4.4445 2.4294
O 1.4539 -0.2648 -4.0472
C -1.8795 -2.2636 2.3664
H -0.7651 -5.1690 1.2690
H -1.5136 -0.1125 1.3390
C -0.2416 -3.0843 0.8552
H 2.1399 1.0539 -1.8715
C -1.0063 0.3489 -3.6216
N -0.7220 -0.6079 0.9489
C -0.7489 2.9481 1.7674
C 0.4255 0.3204 0.9167
H 3.2269 0.9542 0.9704
H 1.3913 -1.0218 -0.4557
C -1.0541 2.3470 0.4022
N -0.4078 0.7420 -1.3207
C 2.3793 1.5281 -0.9118